# Bond dissociation enthalpies (calculated, isolated molecules, 298.15 K, some bonds left out, ±2 kJ/mol)

## CC(C)c1ccnc(C(C)(C)C)n1

bond,radicals formed,bond dissociation enthalpy (kJ/mol)
C-C,[CH3] + C[CH]c1ccnc(C(C)(C)C)n1,327.0
C-H,C[C](C)c1ccnc(C(C)(C)C)n1 + [H],363.9
C-C,C[CH]C + CC(C)(C)c1n[c]ccn1,408.9
C-C,CC(C)c1ccn[c]n1 + C[C](C)C,411.9
C-H,[CH2]C(C)c1ccnc(C(C)(C)C)n1 + [H],427.9
C-H,[CH2]C(C)(C)c1nccc(C(C)C)n1 + [H],430.2
C-H,CC(C)c1c[c]nc(C(C)(C)C)n1 + [H],443.1
C-H,CC(C)c1[c]cnc(C(C)(C)C)n1 + [H],477.8

## CC(C)c1ccnc(F)n1

bond,radicals formed,bond dissociation enthalpy (kJ/mol)
C-C,[CH3] + C[CH]c1ccnc(F)n1,324.3
C-H,C[C](C)c1ccnc(F)n1 + [H],360.5
C-C,C[CH]C + Fc1n[c]ccn1,418.8
C-H,[CH2]C(C)c1ccnc(F)n1 + [H],429.0
C-H,CC(C)c1c[c]nc(F)n1 + [H],451.6
C-H,CC(C)c1[c]cnc(F)n1 + [H],484.5
C-F,CC(C)c1ccn[c]n1 + [F],541.6